Conformers of C[S@@](=O)CNC(=O)[C@@H](N)c1ccco1, computed (gas phase, atoms numbered as in the SMILES, hydrogens last, ±0.4 kJ/mol)

conformer,shape,ΔE (kJ/mol)
1,C1-S2-C4-N5 -62°; S2-C4-N5-C6 102°; C4-N5-C6-O7 7°; N5-C6-C8-N9 11°; C6-C8-N9-H22 83°,0.0
2,C1-S2-C4-N5 -63°; S2-C4-N5-C6 105°; C4-N5-C6-O7 5°; N5-C6-C8-N9 13°; C6-C8-N9-H22 84°; hydrogen bond N5-H···N9 2.10 Å,1.6
3,C1-S2-C4-N5 -58°; S2-C4-N5-C6 105°; C4-N5-C6-O7 4°; N5-C6-C8-N9 -20°; C6-C8-N9-H22 160°,2.9
4,C1-S2-C4-N5 -61°; S2-C4-N5-C6 104°; C4-N5-C6-O7 6°; N5-C6-C8-N9 6°; C6-C8-N9-H22 94°; hydrogen bond N5-H···N9 2.12 Å,6.6
5,C1-S2-C4-N5 -175°; S2-C4-N5-C6 -98°; C4-N5-C6-O7 -6°; N5-C6-C8-N9 -18°; C6-C8-N9-H22 -85°,7.9